Calculated positions (Å) and forces (eV/Å, ±0.009), distorted molecules. Atoms in the order of the SMILES, hydrogens last

# CSCC(=S)Cc1ccccc1

Energy above the relaxed shape: 1.779 eV

atom x y z Fx Fy Fz
C1 2.374 -3.368 0.810 -3.363 -2.661 1.592
S2 2.530 -1.777 0.345 0.400 3.759 -0.730
C3 1.076 -0.936 1.124 -0.258 -2.338 0.700
C4 -0.118 -1.391 0.376 -1.967 -0.200 -0.989
S5 -1.157 -2.584 0.892 1.069 0.897 -0.193
C6 -0.375 -0.650 -0.977 -2.602 -3.639 -0.359
C7 -0.765 0.759 -0.756 -0.312 -1.079 -0.053
C8 0.171 1.683 -1.073 -1.870 3.721 1.232
C9 -0.139 3.049 -0.820 -2.854 0.448 0.922
C10 -1.413 3.481 -0.269 1.730 -4.541 -0.913
C11 -2.307 2.368 0.026 -1.558 3.533 0.590
C12 -2.060 1.077 -0.220 5.215 1.178 -1.715
H13 1.482 -3.873 0.360 0.436 0.427 0.403
H14 3.165 -3.933 0.476 2.119 -0.981 -0.780
H15 2.295 -3.497 1.894 0.069 0.017 -0.093
H16 1.238 0.098 1.023 0.305 1.311 -0.131
H17 0.922 -1.237 2.179 0.591 0.241 -0.473
H18 -1.353 -1.233 -1.545 2.963 1.380 1.508
H19 0.560 -0.857 -1.517 -0.457 0.649 -0.348
H20 1.107 1.554 -1.488 1.679 -1.079 -0.788
H21 0.526 3.820 -1.086 0.964 0.646 -0.301
H22 -1.664 4.497 -0.120 -0.200 0.651 0.183
H23 -3.310 2.581 0.432 0.563 0.225 -0.132
H24 -2.634 0.282 -0.037 -2.660 -2.567 0.869

Bond to hydrogen, length, relaxed length, force on H away from its neighbour:
C1–H13 1.119 1.088 -0.702
C1–H14 1.028 1.087 2.423
C1–H15 1.095 1.088 -0.099
C3–H16 1.051 1.090 1.349
C3–H17 1.108 1.087 -0.598
C6–H18 1.272 1.088 -3.583
C6–H19 1.099 1.092 -0.340
C8–H20 1.032 1.082 1.975
C9–H21 1.052 1.081 1.159
C10–H22 1.057 1.081 0.699
C11–H23 1.103 1.081 -0.517
C12–H24 0.997 1.082 3.736

# Cc1ccc(C=C=Cc2ccc(C)cc2)cc1

Energy above the relaxed shape: 2.365 eV

atom x y z Fx Fy Fz
C1 4.606 -3.423 -1.422 0.363 1.358 -4.344
C2 3.411 -2.473 -1.691 0.107 -1.784 0.376
C3 3.195 -1.409 -0.753 -3.177 -2.208 -5.394
C4 2.080 -0.650 -0.968 -1.326 0.590 -1.398
C5 1.169 -0.862 -2.119 3.754 -1.081 3.008
C6 0.065 -0.011 -2.272 -0.980 -2.760 -3.171
C7 -0.290 0.935 -1.553 -3.041 8.073 6.682
C8 -0.731 2.008 -0.683 3.652 -2.481 -5.740
C9 -1.570 1.865 0.438 0.808 1.788 0.655
C10 -1.796 3.007 1.174 -2.696 2.001 1.690
C11 -2.730 2.999 2.278 3.060 0.988 -2.189
C12 -3.172 1.795 2.692 -2.085 -0.714 2.653
C13 -4.012 1.719 3.921 -0.082 -1.684 1.598
C14 -2.907 0.631 2.057 2.780 0.469 -3.677
C15 -2.053 0.702 0.903 -1.844 -3.616 1.185
C16 1.432 -1.952 -2.924 -0.850 0.829 -0.528
C17 2.509 -2.782 -2.750 1.774 0.769 1.722
H18 4.854 -3.472 -0.421 0.257 -0.526 2.061
H19 5.494 -2.878 -1.925 -1.011 -1.031 0.714
H20 4.513 -4.420 -1.964 0.007 1.245 1.046
H21 3.859 -1.310 -0.036 2.803 0.818 3.533
H22 1.878 0.178 -0.307 -0.231 0.163 0.066
H23 -0.688 -0.263 -3.014 0.202 -0.231 -0.554
H24 -0.319 3.028 -0.996 -0.838 -1.505 0.647
H25 -1.505 4.000 0.829 0.364 -0.444 -0.048
H26 -2.922 3.905 2.834 -0.121 -0.016 -0.085
H27 -3.469 1.487 4.882 -0.059 0.377 -1.084
H28 -4.564 2.586 4.092 -0.631 1.774 0.278
H29 -4.796 0.950 3.915 0.339 -0.155 -0.491
H30 -3.300 -0.298 2.311 -0.609 -1.262 0.723
H31 -1.818 -0.228 0.338 -0.260 0.698 0.516
H32 0.770 -2.083 -3.749 -0.419 -0.336 -0.563
H33 2.714 -3.593 -3.433 -0.012 -0.105 0.113

Bond to hydrogen, length, relaxed length, force on H away from its neighbour:
C1–H18 1.032 1.088 2.085
C1–H19 1.157 1.091 -1.572
C1–H20 1.139 1.088 -1.589
C3–H21 0.982 1.083 4.556
C4–H22 1.079 1.082 0.209
C6–H23 1.087 1.085 0.292
C8–H24 1.144 1.085 -1.821
C10–H25 1.091 1.083 -0.292
C11–H26 1.080 1.083 -0.036
C13–H27 1.128 1.090 -1.030
C13–H28 1.042 1.088 1.856
C13–H29 1.098 1.090 -0.131
C14–H30 1.040 1.083 1.534
C15–H31 1.113 1.083 -0.900
C16–H32 1.066 1.084 0.737
C17–H33 1.080 1.082 0.005